## Bond strengths of CC(C)C1CCO1 (computed, gas phase, 298.15 K, some bonds left out, ±0.4 kcal/mol)

| bond | radicals formed | bond dissociation enthalpy (kcal/mol) |
| --- | --- | --- |
| C-C | C[CH]C + [CH]1CCO1 | 87.4 |
| C-H | CC(C)[C]1CCO1 + [H] | 94.8 |
| C-H | CC(C)C1C[CH]O1 + [H] | 95.2 |
| C-H | C[C](C)C1CCO1 + [H] | 97.3 |
| C-H | [CH2]C(C)C1CCO1 + [H] | 101.9 |
| C-H | CC(C)C1[CH]CO1 + [H] | 101.9 |